Geometry and vibrations of CC(=O)C(=O)[C@H]1CCSC1, C7H10O2S, calculated (isolated molecules, Å, at the energy minimum)

Frequencies (harmonic, cm-1): 27, 53, 89, 127, 148, 190, 257, 316, 344, 387, 492, 530, 555, 617, 678, 706, 714, 816, 865, 889, 912, 956, 973, 1025, 1039, 1071, 1078, 1132, 1164, 1197, 1242, 1272, 1295, 1307, 1346, 1384, 1402, 1468, 1472, 1481, 1499, 1508, 1758, 1767, 3054, 3058, 3066, 3076, 3086, 3119, 3128, 3143, 3145, 3174
Zero-point energy: 100.9 kcal/mol
Entropy at 298.15 K (vibrations below 60 cm^-1 counted as 60): 424.6 J/(mol K)
Rotational constants (GHz): 1.977, 0.816, 0.759

20
CC(=O)C(=O)[C@H]1CCSC1
S -0.455 -2.238 0.749
C -0.061 -0.274 -1.001
H 2.039 -0.690 -1.395
O -1.774 1.924 -0.326
C 0.290 0.795 0.012
O 1.394 0.936 0.488
H -2.015 -0.586 -0.044
H -1.613 -1.738 -1.322
H -0.497 1.905 2.496
H 1.869 -1.630 0.781
H 1.605 -3.088 -0.190
H -1.406 3.276 1.798
C 1.109 -1.226 -1.214
H 0.893 -1.851 -2.080
C -0.583 2.585 1.649
H -0.364 0.233 -1.920
H 0.363 3.118 1.578
C -0.812 1.795 0.399
C 1.226 -2.096 0.040
C -1.207 -1.152 -0.499